Calculated conformers of CP(C)[C@H]1CC[C@@](F)(S)C1 (isolated molecules, atoms numbered as in the SMILES, hydrogens last, ±0.4 kJ/mol):

| conformer | shape | energy above the lowest (kJ/mol) |
| --- | --- | --- |
| 1 | C1-P2-C4-C5 173°; C6-C7-S9-H22 173° | 0.00 |
| 2 | C1-P2-C4-C5 71°; C6-C7-S9-H22 -50° | 0.21 |
| 3 | C1-P2-C4-C5 56°; C6-C7-S9-H22 171° | 4.10 |
| 4 | C1-P2-C4-C5 -66°; C6-C7-S9-H22 171° | 4.42 |
| 5 | C1-P2-C4-C5 -66°; C6-C7-S9-H22 -53° | 4.43 |